Calculated reaction enthalpies from bond strengths (gas phase, 298.15 K, bond dissociation enthalpies in kJ/mol, from a machine-learned potential, ±3 kJ/mol)

CC(C)(C)c1cccc(OP(=O)(O)O)c1 + hydrogen chloride, Cl -> CC(C)(C)c1cc(Cl)cc(OP(=O)(O)O)c1 + hydrogen, [H][H]: ΔH 63.2 kJ/mol
  broken: C-H in CC(C)(C)c1cccc(OP(=O)(O)O)c1 471.3, Cl-H in hydrogen chloride, Cl 431.1
  formed: C-Cl in CC(C)(C)c1cc(Cl)cc(OP(=O)(O)O)c1 403.8, H-H in hydrogen, [H][H] 435.4